Bonds broken and formed (calculated, isolated molecules, 298.15 K, bond dissociation enthalpies in kJ/mol, ±2 kJ/mol)

CC(=O)Nc1ccc([N+](=O)[O-])cc1 + O → CC(=O)Nc1ccc([N+](=O)[O-])cc1O + [H][H]; broken C-H in CC(=O)Nc1ccc([N+](=O)[O-])cc1 475.5, O-H in O 496.4; formed C-O in CC(=O)Nc1ccc([N+](=O)[O-])cc1O 475.0, H-H in [H][H] 435.4; ΔH 971.9 - 910.4 = 61.5 kJ/mol